Vibrations, computed (gas phase, harmonic)

C=C/C=C(/C(=O)OC)C(=O)C(=O)OC, C9H10O5

Harmonic vibrations (cm^-1): 32, 40, 62, 101, 117, 120, 147, 152, 162, 169, 181, 219, 252, 302, 336, 342, 359, 401, 413, 461, 605, 642, 709, 772, 796, 830, 841, 945, 952, 971, 978, 1002, 1032, 1086, 1132, 1184, 1186, 1215, 1223, 1228, 1314, 1322, 1345, 1401, 1460, 1480, 1483, 1496, 1498, 1506, 1508, 1629, 1674, 1753, 1764, 1786, 3068, 3069, 3149, 3152, 3153, 3171, 3184, 3188, 3218, 3250
Zero-point energy: 477 kJ/mol
Entropy at 298.15 K (vibrations below 60 cm^-1 counted as 60): 517.9 J/(mol K)
Rotational constants (GHz): 0.805, 0.543, 0.354

C=C/C=C(\C(=O)OC)C(=O)C(=O)OC, C9H10O5

Harmonic vibrations (cm^-1): 29, 36, 63, 79, 110, 127, 146, 152, 158, 162, 202, 217, 251, 311, 335, 342, 354, 388, 406, 491, 617, 650, 693, 773, 803, 822, 842, 911, 956, 973, 982, 1027, 1037, 1056, 1179, 1184, 1185, 1212, 1224, 1235, 1252, 1320, 1363, 1375, 1460, 1479, 1481, 1496, 1497, 1506, 1507, 1631, 1671, 1748, 1783, 1791, 3067, 3068, 3150, 3151, 3152, 3156, 3181, 3189, 3216, 3250
Zero-point energy: 476 kJ/mol
Entropy at 298.15 K (vibrations below 60 cm^-1 counted as 60): 518.8 J/(mol K)
Rotational constants (GHz): 1.068, 0.478, 0.362

NC(=O)n1cnnc1/N=C/n1ncnn1, C5H5N9O

Harmonic vibrations (cm^-1): 32, 60, 63, 84, 142, 153, 214, 234, 285, 327, 378, 410, 428, 484, 620, 641, 666, 668, 687, 714, 725, 776, 779, 882, 898, 908, 975, 992, 1000, 1031, 1060, 1132, 1140, 1167, 1190, 1224, 1276, 1310, 1324, 1353, 1405, 1410, 1468, 1504, 1521, 1539, 1624, 1712, 1825, 3179, 3297, 3298, 3530, 3719
Zero-point energy: 356 kJ/mol
Entropy at 298.15 K (vibrations below 60 cm^-1 counted as 60): 464.2 J/(mol K)
Rotational constants (GHz): 1.424, 0.323, 0.263

NC(=O)n1cnnc1/N=C\n1ncnn1, C5H5N9O

Harmonic vibrations (cm^-1): 22, 45, 68, 99, 136, 166, 214, 226, 301, 325, 377, 426, 482, 558, 595, 641, 655, 669, 686, 710, 724, 732, 771, 870, 873, 905, 954, 967, 994, 1030, 1039, 1127, 1138, 1167, 1176, 1207, 1278, 1311, 1314, 1388, 1411, 1415, 1440, 1504, 1534, 1538, 1630, 1726, 1822, 3206, 3297, 3300, 3555, 3719
Zero-point energy: 356 kJ/mol
Entropy at 298.15 K (vibrations below 60 cm^-1 counted as 60): 459.3 J/(mol K)
Rotational constants (GHz): 1.348, 0.389, 0.345

OCn1nnnc1C#C[C@H]1CCC[C@H]1F, C9H11FN4O

Harmonic vibrations (cm^-1): 27, 49, 56, 64, 106, 120, 148, 152, 214, 282, 289, 372, 377, 420, 457, 497, 508, 527, 611, 675, 708, 719, 734, 783, 790, 844, 896, 912, 953, 993, 996, 1014, 1027, 1052, 1076, 1118, 1124, 1133, 1174, 1182, 1217, 1263, 1264, 1277, 1287, 1301, 1318, 1338, 1350, 1354, 1382, 1386, 1414, 1436, 1467, 1481, 1499, 1508, 1518, 1560, 2320, 3042, 3066, 3069, 3071, 3079, 3115, 3120, 3130, 3138, 3161, 3782
Zero-point energy: 538 kJ/mol
Entropy at 298.15 K (vibrations below 60 cm^-1 counted as 60): 494.5 J/(mol K)
Rotational constants (GHz): 1.462, 0.308, 0.274

OCn1nnnc1C#C[C@H]1CCC[C@@H]1F, C9H11FN4O

Harmonic vibrations (cm^-1): 2, 34, 45, 56, 66, 110, 127, 143, 211, 281, 323, 343, 361, 395, 418, 483, 504, 553, 592, 690, 712, 738, 765, 774, 808, 842, 895, 906, 942, 982, 995, 1014, 1022, 1070, 1082, 1104, 1110, 1120, 1163, 1176, 1211, 1240, 1267, 1277, 1285, 1303, 1304, 1335, 1351, 1360, 1369, 1391, 1405, 1441, 1456, 1479, 1495, 1506, 1516, 1556, 2312, 3073, 3076, 3081, 3088, 3089, 3112, 3116, 3132, 3140, 3163, 3826
Zero-point energy: 537 kJ/mol
Entropy at 298.15 K (vibrations below 60 cm^-1 counted as 60): 504.0 J/(mol K)
Rotational constants (GHz): 1.240, 0.269, 0.246